Vibrations, calculated (isolated molecules, harmonic):

CC(C)(C)NC(=O)c1nc(F)c(C=O)[nH]1, C9H12FN3O2:

Vibrational wavenumbers, cm⁻¹: 38, 43, 74, 114, 136, 137, 173, 203, 221, 252, 269, 276, 284, 324, 346, 358, 392, 402, 459, 467, 501, 547, 619, 650, 696, 697, 723, 766, 798, 834, 889, 943, 947, 951, 971, 1007, 1034, 1062, 1075, 1173, 1202, 1251, 1267, 1272, 1310, 1363, 1403, 1404, 1416, 1430, 1458, 1481, 1496, 1499, 1499, 1509, 1514, 1531, 1546, 1597, 1615, 1724, 1741, 2998, 3034, 3040, 3044, 3110, 3116, 3119, 3130, 3143, 3146, 3591, 3623
Zero-point energy: 559.1 kJ/mol
Entropy at 298.15 K (vibrations below 60 cm^-1 counted as 60): 506.8 J/(mol K)
Rotational constants (GHz): 1.325, 0.285, 0.247

CC(C)(C)NC(=O)c1nc(O)c([C@@H](N)/C=N/O)cc1C(=O)O, C13H18N4O5:

Vibrational wavenumbers, cm⁻¹: 11, 17, 40, 43, 57, 73, 91, 102, 120, 151, 180, 191, 217, 219, 226, 245, 248, 258, 276, 281, 286, 336, 339, 350, 367, 397, 406, 430, 437, 443, 468, 470, 478, 515, 549, 594, 621, 646, 654, 670, 736, 764, 774, 782, 789, 828, 834, 883, 906, 944, 949, 949, 955, 968, 970, 982, 1004, 1030, 1061, 1061, 1077, 1129, 1166, 1186, 1219, 1232, 1252, 1264, 1272, 1282, 1301, 1311, 1314, 1356, 1388, 1403, 1404, 1413, 1430, 1432, 1440, 1481, 1495, 1496, 1499, 1504, 1514, 1519, 1532, 1583, 1622, 1655, 1670, 1694, 1704, 1794, 3032, 3042, 3046, 3055, 3067, 3107, 3116, 3116, 3119, 3130, 3149, 3151, 3201, 3491, 3572, 3581, 3800, 3841
Zero-point energy: 839.3 kJ/mol
Entropy at 298.15 K (vibrations below 60 cm^-1 counted as 60): 650.6 J/(mol K)
Rotational constants (GHz): 0.513, 0.143, 0.118

CC(C)(C)NC(=O)c1nc(O)c([C@@H](N)/C=N\O)cc1C(=O)O, C13H18N4O5:

Vibrational wavenumbers, cm⁻¹: 19, 27, 41, 55, 66, 78, 90, 103, 121, 179, 183, 200, 217, 235, 245, 251, 275, 284, 295, 312, 341, 349, 350, 372, 398, 420, 434, 445, 456, 471, 476, 500, 508, 582, 604, 621, 655, 692, 697, 720, 773, 777, 786, 794, 828, 838, 863, 888, 914, 919, 944, 950, 955, 970, 984, 992, 994, 1024, 1056, 1061, 1078, 1110, 1180, 1193, 1234, 1252, 1261, 1272, 1277, 1306, 1316, 1323, 1340, 1348, 1375, 1387, 1402, 1404, 1424, 1430, 1481, 1481, 1496, 1499, 1500, 1504, 1514, 1524, 1532, 1586, 1614, 1658, 1667, 1693, 1698, 1790, 3034, 3034, 3035, 3041, 3045, 3110, 3116, 3118, 3130, 3146, 3150, 3191, 3200, 3326, 3494, 3543, 3579, 3839
Zero-point energy: 843.1 kJ/mol
Entropy at 298.15 K (vibrations below 60 cm^-1 counted as 60): 636.0 J/(mol K)
Rotational constants (GHz): 0.466, 0.147, 0.119

CC(C)(C)NC(=O)c1noc(C#N)n1, C8H10N4O2:

Vibrational wavenumbers, cm⁻¹: 35, 55, 75, 109, 127, 160, 220, 221, 246, 268, 285, 303, 325, 350, 391, 448, 450, 469, 487, 525, 553, 637, 646, 732, 773, 807, 869, 931, 943, 948, 951, 971, 1021, 1051, 1062, 1075, 1237, 1262, 1272, 1286, 1303, 1360, 1403, 1405, 1431, 1481, 1496, 1498, 1500, 1514, 1518, 1532, 1577, 1605, 1767, 2308, 3034, 3041, 3045, 3109, 3117, 3119, 3131, 3145, 3148, 3607
Zero-point energy: 483.1 kJ/mol
Entropy at 298.15 K (vibrations below 60 cm^-1 counted as 60): 485.7 J/(mol K)
Rotational constants (GHz): 1.550, 0.342, 0.298

CC(C)(C)NC(=O)n1nnc2c1[C@@H](CN)O[C@@H](S(C)(=O)=O)C2, C12H21N5O4S:

Vibrational wavenumbers, cm⁻¹: 22, 31, 43, 57, 74, 77, 90, 114, 126, 128, 161, 188, 199, 218, 222, 234, 248, 270, 284, 285, 288, 300, 322, 328, 347, 349, 370, 410, 427, 459, 464, 467, 479, 520, 534, 562, 586, 596, 670, 703, 721, 752, 769, 794, 800, 853, 860, 875, 906, 935, 943, 951, 956, 970, 972, 972, 978, 1034, 1055, 1063, 1072, 1099, 1118, 1136, 1143, 1171, 1204, 1206, 1228, 1248, 1256, 1273, 1274, 1293, 1306, 1310, 1336, 1344, 1349, 1362, 1384, 1394, 1401, 1405, 1406, 1407, 1432, 1456, 1464, 1482, 1482, 1494, 1497, 1499, 1503, 1512, 1514, 1531, 1569, 1621, 1666, 1797, 3014, 3035, 3038, 3042, 3046, 3059, 3066, 3073, 3112, 3119, 3121, 3130, 3133, 3142, 3145, 3150, 3168, 3187, 3506, 3584, 3594
Zero-point energy: 924.2 kJ/mol
Entropy at 298.15 K (vibrations below 60 cm^-1 counted as 60): 655.9 J/(mol K)
Rotational constants (GHz): 0.678, 0.120, 0.113

CC(C)(C)N[C@@H](Cl)[C@@H](N)n1ncc([N+](=O)[O-])n1, C8H15ClN6O2:

Vibrational wavenumbers, cm⁻¹: 27, 32, 52, 53, 73, 117, 141, 152, 198, 218, 232, 254, 277, 282, 295, 301, 317, 329, 352, 364, 399, 458, 469, 474, 508, 559, 605, 634, 643, 681, 723, 773, 775, 800, 840, 876, 880, 934, 944, 963, 968, 997, 1020, 1047, 1059, 1069, 1144, 1173, 1214, 1236, 1245, 1270, 1287, 1298, 1326, 1333, 1334, 1358, 1382, 1405, 1407, 1416, 1430, 1438, 1484, 1489, 1491, 1496, 1506, 1512, 1520, 1528, 1566, 1606, 1669, 3033, 3034, 3038, 3098, 3105, 3112, 3114, 3122, 3126, 3144, 3171, 3301, 3520, 3528, 3611
Zero-point energy: 674.6 kJ/mol
Entropy at 298.15 K (vibrations below 60 cm^-1 counted as 60): 559.6 J/(mol K)
Rotational constants (GHz): 0.590, 0.295, 0.231